## Reaction thermochemistry, calculated (gas phase, 298.15 K, from a machine-learned potential, ±0.03 eV)

reaction: ΔH (eV), ΔG (eV), log10 K
- CC(=O)Oc1c[nH]c(C)n1 + O (water) → CC(=O)O (acetic acid) + Cc1nc(O)c[nH]1: -0.088, -0.143, 2.4
- CC(=O)Oc1c[nH]c(C)n1 + ClCl (chlorine) → Cc1nc(OC(=O)CCl)c[nH]1 + Cl (hydrogen chloride): -0.996, -0.955, 16.1
- CC(=O)Oc1c[nH]c(C)n1 + ClCl (chlorine) → CC(=O)Oc1nc(C)[nH]c1Cl + Cl (hydrogen chloride): -1.045, -1.032, 17.4
- CC(=O)Oc1c[nH]c(C)n1 + ClCl (chlorine) → CC(=O)Oc1c[nH]c(CCl)n1 + Cl (hydrogen chloride): -1.144, -1.092, 18.5
- CC(=O)Oc1c[nH]c(C)n1 + O[N+](=O)[O-] (nitric acid) → CC(=O)Oc1nc(C)[nH]c1[N+](=O)[O-] + O (water): -1.194, -1.120, 18.9
- CC(=O)Oc1c[nH]c(C)n1 + C (methane) → CC (ethane) + Cc1nc(OC=O)c[nH]1: 0.433, 0.429, -7.3
- CC(=O)Oc1c[nH]c(C2CC2)n1 + C (methane) → CC (ethane) + O=COc1c[nH]c(C2CC2)n1: 0.434, 0.428, -7.2
- CC(=O)Oc1c[nH]c(C2CC2)n1 + [H][H] (hydrogen) → CCCc1nc(OC(C)=O)c[nH]1: -1.535, -1.193, 20.2
- CC(=O)Oc1c[nH]c(C2CC2)n1 + O[N+](=O)[O-] (nitric acid) → CC(=O)Oc1nc(C2CC2)[nH]c1[N+](=O)[O-] + O (water): -1.219, -1.141, 19.3
- CC(=O)Oc1c[nH]c(C2CC2)n1 + ClCl (chlorine) → CC(=O)Oc1nc(C2CC2)[nH]c1Cl + Cl (hydrogen chloride): -1.042, -1.027, 17.4
- CC(=O)Oc1c[nH]c(C2CC2)n1 + ClCl (chlorine) → O=C(CCl)Oc1c[nH]c(C2CC2)n1 + Cl (hydrogen chloride): -0.965, -0.919, 15.5
- CC(=O)Oc1c[nH]c(C2CC2)n1 + O (water) → CC(=O)O (acetic acid) + Oc1c[nH]c(C2CC2)n1: -0.085, -0.147, 2.5
- CC(=O)Oc1c[nH]c(C2CC2)n1 + ClCl (chlorine) → CC(=O)Oc1c[nH]c(C2CC2Cl)n1 + Cl (hydrogen chloride): -1.221, -1.192, 20.1
- CC(=O)Oc1c[nH]c(C2CC2)n1 + [H][H] (hydrogen) → CC(=O)Oc1c[nH]c(C(C)C)n1: -1.578, -1.234, 20.9
- CC(=O)Oc1c[nH]c(CN)n1 + O (water) → CC(=O)O (acetic acid) + NCc1nc(O)c[nH]1: -0.089, -0.147, 2.5
- CC(=O)Oc1c[nH]c(CN)n1 + C (methane) → CC(=O)Oc1c[nH]c(C)n1 + CN (methylamine): 0.250, 0.132, -2.2
- CC(=O)Oc1c[nH]c(CN)n1 + ClCl (chlorine) → NCc1nc(OC(=O)CCl)c[nH]1 + Cl (hydrogen chloride): -0.999, -0.959, 16.2
- CC(=O)Oc1c[nH]c(CN)n1 + ClCl (chlorine) → CC(=O)Oc1c[nH]c(C(N)Cl)n1 + Cl (hydrogen chloride): -1.380, -1.350, 22.8
- CC(=O)Oc1c[nH]c(CN)n1 + ClCl (chlorine) → CC(=O)Oc1nc(CN)[nH]c1Cl + Cl (hydrogen chloride): -1.055, -1.043, 17.6
- CC(=O)Oc1c[nH]c(CN)n1 + O[N+](=O)[O-] (nitric acid) → CC(=O)Oc1nc(CN)[nH]c1[N+](=O)[O-] + O (water): -1.198, -1.128, 19.1
- CC(=O)Oc1c[nH]c(Cc2ccccc2)n1 + ClCl (chlorine) → CC(=O)Oc1nc(Cc2ccccc2)[nH]c1Cl + Cl (hydrogen chloride): -1.050, -1.029, 17.4
- CC(=O)Oc1c[nH]c(Cc2ccccc2)n1 + C (methane) → CC(=O)Oc1c[nH]c(C)n1 + Cc1ccccc1 (toluene): 0.144, -0.028, 0.5
- CC(=O)Oc1c[nH]c(Cc2ccccc2)n1 + ClCl (chlorine) → CC(=O)Oc1c[nH]c(Cc2ccccc2Cl)n1 + Cl (hydrogen chloride): -1.308, -1.265, 21.4
- CC(=O)Oc1c[nH]c(Cc2ccccc2)n1 + O[N+](=O)[O-] (nitric acid) → CC(=O)Oc1c[nH]c(Cc2ccc([N+](=O)[O-])cc2)n1 + O (water): -1.292, -1.219, 20.6
- CC(=O)Oc1c[nH]c(Cc2ccccc2)n1 + ClCl (chlorine) → O=C(CCl)Oc1c[nH]c(Cc2ccccc2)n1 + Cl (hydrogen chloride): -0.996, -0.952, 16.1
- CC(=O)Oc1c[nH]c(Cc2ccccc2)n1 + O[N+](=O)[O-] (nitric acid) → CC(=O)Oc1c[nH]c(Cc2ccccc2[N+](=O)[O-])n1 + O (water): -1.312, -1.218, 20.6
- CC(=O)Oc1c[nH]c(Cc2ccccc2)n1 + ClCl (chlorine) → CC(=O)Oc1c[nH]c(C(Cl)c2ccccc2)n1 + Cl (hydrogen chloride): -1.157, -1.126, 19.0
- CC(=O)Oc1c[nH]c(Cc2ccccc2)n1 + C (methane) → CC (ethane) + O=COc1c[nH]c(Cc2ccccc2)n1: 0.434, 0.423, -7.2
- CC(=O)Oc1c[nH]c(N(C)C)n1 + O (water) → CC(=O)O (acetic acid) + CN(C)c1nc(O)c[nH]1: -0.080, -0.146, 2.5
- CC(=O)Oc1c[nH]c(N(C)C)n1 + ClCl (chlorine) → CN(C)c1nc(OC(=O)CCl)c[nH]1 + Cl (hydrogen chloride): -1.001, -0.960, 16.2
- CC(=O)Oc1c[nH]c(N(C)C)n1 + C (methane) → CC (ethane) + CN(C)c1nc(OC=O)c[nH]1: 0.430, 0.421, -7.1
- CC(=O)Oc1c[nH]c(N(C)C)n1 + ClCl (chlorine) → CC(=O)Oc1nc(N(C)C)[nH]c1Cl + Cl (hydrogen chloride): -1.053, -1.044, 17.7
- CC(=O)Oc1c[nH]c(N(C)C)n1 + O[N+](=O)[O-] (nitric acid) → CC(=O)Oc1nc(N(C)C)[nH]c1[N+](=O)[O-] + O (water): -1.313, -1.248, 21.1
- CC(=O)Oc1c[nH]c(N(C)C)n1 + ClCl (chlorine) → CC(=O)Oc1c[nH]c(N(C)CCl)n1 + Cl (hydrogen chloride): -1.434, -1.395, 23.6
- CC(=O)Oc1c[nH]c(N)n1 + C (methane) → CC (ethane) + Nc1nc(OC=O)c[nH]1: 0.431, 0.428, -7.2
- CC(=O)Oc1c[nH]c(N)n1 + O (water) → CC(=O)O (acetic acid) + Nc1nc(O)c[nH]1: -0.084, -0.142, 2.4
- CC(=O)Oc1c[nH]c(N)n1 + O[N+](=O)[O-] (nitric acid) → CC(=O)Oc1nc(N)[nH]c1[N+](=O)[O-] + O (water): -1.253, -1.174, 19.9
- CC(=O)Oc1c[nH]c(N)n1 + ClCl (chlorine) → CC(=O)Oc1nc(N)[nH]c1Cl + Cl (hydrogen chloride): -1.042, -1.031, 17.4
- CC(=O)Oc1c[nH]c(N)n1 + ClCl (chlorine) → Nc1nc(OC(=O)CCl)c[nH]1 + Cl (hydrogen chloride): -0.996, -0.956, 16.2
- CC(=O)Oc1c[nH]c(O)n1 + O[N+](=O)[O-] (nitric acid) → CC(=O)Oc1nc(O)[nH]c1[N+](=O)[O-] + O (water): -1.191, -1.115, 18.8
- CC(=O)Oc1c[nH]c(O)n1 + C (methane) → CC (ethane) + O=COc1c[nH]c(O)n1: 0.436, 0.432, -7.3
- CC(=O)Oc1c[nH]c(O)n1 + ClCl (chlorine) → O=C(CCl)Oc1c[nH]c(O)n1 + Cl (hydrogen chloride): -0.989, -0.949, 16.0
- CC(=O)Oc1c[nH]c(O)n1 + ClCl (chlorine) → CC(=O)Oc1nc(O)[nH]c1Cl + Cl (hydrogen chloride): -1.023, -1.012, 17.1
- CC(=O)Oc1c[nH]c(O)n1 + O (water) → CC(=O)O (acetic acid) + Oc1c[nH]c(O)n1: -0.079, -0.140, 2.4
- CC(=O)Oc1c[nH]c(OC(C)=O)n1 + ClCl (chlorine) → CC(=O)Oc1nc(OC(C)=O)c(Cl)[nH]1 + Cl (hydrogen chloride): -1.024, -1.012, 17.1
- CC(=O)Oc1c[nH]c(OC(C)=O)n1 + ClCl (chlorine) → CC(=O)Oc1c[nH]c(OC(=O)CCl)n1 + Cl (hydrogen chloride): -0.953, -0.912, 15.4
- CC(=O)Oc1c[nH]c(OC(C)=O)n1 + C (methane) → CC (ethane) + CC(=O)Oc1c[nH]c(OC=O)n1: 0.475, 0.464, -7.8
- CC(=O)Oc1c[nH]c(OC(C)=O)n1 + O[N+](=O)[O-] (nitric acid) → CC(=O)Oc1nc(OC(C)=O)c([N+](=O)[O-])[nH]1 + O (water): -1.142, -1.067, 18.0
- CC(=O)Oc1c[nH]c(OC(C)=O)n1 + O (water) → CC(=O)O (acetic acid) + CC(=O)Oc1nc(O)c[nH]1: -0.094, -0.161, 2.7
- CC(=O)Oc1c[nH]c(OC(C)=O)n1 + O (water) → CC(=O)O (acetic acid) + CC(=O)Oc1c[nH]c(O)n1: -0.165, -0.237, 4.0
- CC(=O)Oc1c[nH]c(OC(C)=O)n1 + ClCl (chlorine) → CC(=O)Oc1nc(OC(=O)CCl)c[nH]1 + Cl (hydrogen chloride): -0.988, -0.947, 16.0